# Calculated bond lengths and angles (gas phase, atoms numbered as in the SMILES, hydrogens last)

## C#C[C@@H]1COC[C@H]([C@H](C(C)=O)c2ccc(Br)cc2)C1

| bond | length (Å) |
| --- | --- |
| C1#C2 | 1.206 |
| C2-C3 | 1.460 |
| C3-C4 | 1.530 |
| C4-O5 | 1.410 |
| O5-C6 | 1.415 |
| C6-C7 | 1.524 |
| C7-C8 | 1.530 |
| C8-C9 | 1.529 |
| C9-C10 | 1.504 |
| C9=O11 | 1.211 |
| C8-C12 | 1.516 |
| C12:C13 | 1.396 |
| C13:C14 | 1.389 |
| C14:C15 | 1.389 |
| C15-Br16 | 1.888 |
| C15:C17 | 1.387 |
| C17:C18 | 1.392 |
| C7-C19 | 1.526 |
| C19-C3 | 1.532 |
| C18:C12 | 1.393 |

| angle | value (degrees) |
| --- | --- |
| C1-C2-C3 | 178.1 |
| C2-C3-C4 | 110.4 |
| C2-C3-C19 | 111.6 |
| C4-C3-C19 | 109.3 |
| C3-C4-O5 | 111.0 |
| C4-O5-C6 | 111.8 |
| O5-C6-C7 | 111.7 |
| C6-C7-C8 | 111.0 |
| C6-C7-C19 | 109.2 |
| C8-C7-C19 | 111.2 |
| C7-C8-C9 | 111.8 |
| C7-C8-C12 | 112.8 |
| C9-C8-C12 | 107.1 |
| C8-C9-C10 | 116.1 |

## CCC[C@@](O)(C#N)[C@H]1CO1

| bond | length (Å) |
| --- | --- |
| C1-C2 | 1.522 |
| C2-C3 | 1.522 |
| C3-C4 | 1.524 |
| C4-O5 | 1.405 |
| C4-C6 | 1.487 |
| C6#N7 | 1.156 |
| C4-C8 | 1.520 |
| C8-C9 | 1.457 |
| C9-O10 | 1.440 |
| O10-C8 | 1.424 |

| angle | value (degrees) |
| --- | --- |
| C1-C2-C3 | 111.3 |
| C2-C3-C4 | 113.8 |
| C3-C4-O5 | 108.5 |
| C3-C4-C6 | 109.8 |
| C3-C4-C8 | 110.6 |
| O5-C4-C6 | 110.0 |
| O5-C4-C8 | 110.4 |
| C6-C4-C8 | 107.5 |
| C4-C6-N7 | 178.7 |
| C4-C8-C9 | 120.1 |
| C4-C8-O10 | 114.2 |
| C9-C8-O10 | 60.0 |
| C8-C9-O10 | 58.9 |
| C9-O10-C8 | 61.2 |

## CC(=O)N/C=C/OCC(C)(C)C

| bond | length (Å) |
| --- | --- |
| C1-C2 | 1.508 |
| C2=O3 | 1.217 |
| C2-N4 | 1.365 |
| N4-C5 | 1.403 |
| C5=C6 | 1.337 |
| C6-O7 | 1.355 |
| O7-C8 | 1.419 |
| C8-C9 | 1.521 |
| C9-C10 | 1.526 |
| C9-C11 | 1.526 |
| C9-C12 | 1.526 |

| angle | value (degrees) |
| --- | --- |
| C1-C2-O3 | 122.4 |
| C1-C2-N4 | 115.3 |
| O3-C2-N4 | 122.3 |
| C2-N4-C5 | 121.9 |
| N4-C5-C6 | 121.8 |
| C5-C6-O7 | 126.8 |
| C6-O7-C8 | 115.8 |
| O7-C8-C9 | 109.4 |
| C8-C9-C10 | 110.0 |
| C8-C9-C11 | 109.9 |
| C8-C9-C12 | 107.2 |
| C10-C9-C11 | 110.1 |
| C10-C9-C12 | 109.8 |
| C11-C9-C12 | 109.8 |

## C[C@@H]1C[C@@]2(/C=N/O)[C@@H](OCc3ncn[nH]3)C[C@H]2[C@@H](C(=O)O)N1

| bond | length (Å) |
| --- | --- |
| C1-C2 | 1.516 |
| C2-C3 | 1.522 |
| C3-C4 | 1.531 |
| C4-C5 | 1.491 |
| C5=N6 | 1.272 |
| N6-O7 | 1.394 |
| C4-C8 | 1.544 |
| C8-O9 | 1.407 |
| O9-C10 | 1.414 |
| C10-C11 | 1.498 |
| C11:N12 | 1.321 |
| N12:C13 | 1.360 |
| C13:N14 | 1.321 |
| N14:N15 | 1.354 |
| C8-C16 | 1.544 |
| C16-C17 | 1.551 |
| C17-C18 | 1.519 |
| C18-C19 | 1.533 |
| C19=O20 | 1.200 |
| C19-O21 | 1.333 |
| C18-N22 | 1.470 |
| N22-C2 | 1.478 |
| C17-C4 | 1.558 |
| N15:C11 | 1.339 |

| angle | value (degrees) |
| --- | --- |
| C1-C2-C3 | 111.3 |
| C1-C2-N22 | 108.5 |
| C3-C2-N22 | 112.2 |
| C2-C3-C4 | 113.2 |
| C3-C4-C5 | 108.9 |
| C3-C4-C8 | 114.8 |
| C3-C4-C17 | 111.3 |
| C5-C4-C8 | 115.9 |
| C5-C4-C17 | 116.9 |
| C8-C4-C17 | 87.9 |
| C4-C5-N6 | 119.4 |
| C5-N6-O7 | 112.0 |
| C4-C8-O9 | 114.0 |
| C4-C8-C16 | 90.6 |

## C(#Cc1ccc[nH]1)c1ccc(SC[C@@]23CCCS[C@H]2CCC3)nn1

| bond | length (Å) |
| --- | --- |
| C1#C2 | 1.212 |
| C2-C3 | 1.410 |
| C3:C4 | 1.383 |
| C4:C5 | 1.414 |
| C5:C6 | 1.377 |
| C6:N7 | 1.362 |
| C1-C8 | 1.425 |
| C8:C9 | 1.409 |
| C9:C10 | 1.365 |
| C10:C11 | 1.408 |
| C11-S12 | 1.754 |
| S12-C13 | 1.811 |
| C13-C14 | 1.535 |
| C14-C15 | 1.527 |
| C15-C16 | 1.531 |
| C16-C17 | 1.525 |
| C17-S18 | 1.815 |
| S18-C19 | 1.801 |
| C19-C20 | 1.524 |
| C20-C21 | 1.551 |
| C21-C22 | 1.546 |
| C11:N23 | 1.326 |
| N23:N24 | 1.336 |
| N7:C3 | 1.375 |
| N24:C8 | 1.334 |
| C19-C14 | 1.540 |
| C22-C14 | 1.533 |

| angle | value (degrees) |
| --- | --- |
| C2-C1-C8 | 178.3 |
| C1-C2-C3 | 177.7 |
| C2-C3-C4 | 131.2 |
| C2-C3-N7 | 121.4 |
| C4-C3-N7 | 107.4 |
| C3-C4-C5 | 107.4 |
| C4-C5-C6 | 107.4 |
| C5-C6-N7 | 108.0 |
| C6-N7-C3 | 109.8 |
| C1-C8-C9 | 120.7 |
| C1-C8-N24 | 116.8 |
| C9-C8-N24 | 122.5 |
| C8-C9-C10 | 117.7 |
| C9-C10-C11 | 117.2 |